Calculated geometry (isolated molecules, Å, at the energy minimum):

CC(=O)OC/C=C\C(=O)COC(C)=O, C9H12O5:

Rotational constants (GHz): 2.179, 0.233, 0.225

26
CC(=O)OC/C=C\C(=O)COC(C)=O
C 2.646 -0.834 2.729
C 0.513 1.312 -0.322
H -0.547 -1.217 -1.094
H -2.774 0.069 -4.862
O 3.155 -1.062 1.665
C -3.504 -0.043 -4.063
H 3.335 -2.560 3.746
C 1.775 1.134 1.861
H 2.954 -1.177 4.811
H -1.900 -0.288 -0.451
O 0.132 -0.467 1.194
O -1.815 -0.540 -2.510
H -3.840 -1.078 -4.067
H 1.649 -2.107 4.085
C -0.331 0.909 -1.280
H -4.342 0.624 -4.225
H 1.423 2.095 2.235
O -3.213 1.136 -1.983
O 1.970 0.310 2.992
H -0.434 1.517 -2.170
H 2.707 1.281 1.315
C -1.161 -0.335 -1.248
H 1.075 2.227 -0.458
C -2.863 0.273 -2.746
C 2.658 -1.732 3.925
C 0.733 0.552 0.920

CC(=O)OC/C=C/C(=O)CS(C)(=O)=O, C8H12O5S:

Rotational constants (GHz): 0.866, 0.470, 0.352

26
CC(=O)OC/C=C/C(=O)CS(C)(=O)=O
C -1.346 -1.779 0.683
H 0.283 -3.273 -0.558
H 1.914 2.966 -0.854
H 1.774 2.455 0.852
O -0.526 3.855 -0.258
C 1.381 -0.300 0.153
H -2.186 -1.900 2.649
C 1.973 0.840 -0.574
H 0.762 -0.080 1.010
H -0.687 0.607 -1.597
O -0.828 1.698 0.927
O -0.223 -2.326 1.209
C 0.758 -2.713 0.247
H -0.276 2.113 -2.505
C -0.823 1.684 -1.669
H -1.983 -0.267 1.990
H 1.441 -3.372 0.779
H 2.093 -1.720 -1.206
O -1.531 -1.680 -0.503
O 2.774 0.721 -1.477
C 1.492 2.227 -0.178
H -1.881 1.922 -1.748
C 1.485 -1.542 -0.326
C -2.269 -1.293 1.753
H -3.286 -1.290 1.375
S -0.285 2.447 -0.173

CC(=O)OC/C=C/C(=O)C[N+](=O)[O-], C7H9NO5:

Rotational constants (GHz): 1.244, 0.378, 0.306

22
CC(=O)OC/C=C/C(=O)C[N+](=O)[O-]
C -1.128 -2.343 0.063
O 0.970 -2.574 2.270
H -0.226 -0.393 0.617
C -0.555 -1.010 -0.207
H 0.963 0.597 -2.532
O 0.470 1.477 -0.726
C -1.193 -2.834 1.509
H 0.512 3.459 0.932
C -0.455 -0.581 -1.468
H -0.794 -1.231 -2.266
N -0.178 -2.170 2.367
C 1.381 3.392 0.282
H -2.168 -2.602 1.927
C 1.013 2.687 -0.986
C 0.096 0.734 -1.883
O -1.593 -3.067 -0.789
H 2.144 2.820 0.807
H -0.643 1.294 -2.459
H 1.755 4.381 0.047
O 1.168 3.107 -2.102
O -0.547 -1.242 3.071
H -0.994 -3.900 1.527

CC(C)(C)CC(=O)/C=C/CBr, C9H15BrO:

Rotational constants (GHz): 1.317, 0.325, 0.284

26
CC(C)(C)CC(=O)/C=C/CBr
H -1.033 -0.249 -2.499
C 1.057 -0.249 -0.632
H 1.921 1.979 -1.896
C 0.185 0.928 -1.128
C 0.050 -1.322 2.046
C -0.487 -1.797 3.343
H 0.416 0.433 -3.228
H -0.587 1.428 0.846
H -1.526 2.080 -0.497
H -0.797 -2.853 0.875
C -0.384 0.625 -2.512
H 0.526 3.015 -1.584
H 1.495 2.414 -0.237
H -1.030 -2.731 3.250
H 0.643 -0.417 2.075
Br -1.767 -0.486 4.032
C 1.088 2.156 -1.215
H 1.554 0.048 0.293
C -0.195 -1.951 0.891
H -1.648 0.371 -0.086
C 0.293 -1.538 -0.446
O 0.046 -2.257 -1.399
H 1.827 -0.447 -1.379
H 0.274 -1.873 4.111
H -0.962 1.479 -2.867
C -0.959 1.213 -0.157